**Calculated bond lengths and angles of O=S(=O)(Nc1ccc(Br)cc1)c1cnc(F)c(CCO)n1 (gas phase, atoms numbered as in the SMILES, hydrogens last)**

| bond | length (Å) |
| --- | --- |
| O1=S2 | 1.422 |
| S2=O3 | 1.423 |
| S2-N4 | 1.641 |
| N4-C5 | 1.423 |
| C5:C6 | 1.393 |
| C6:C7 | 1.389 |
| C7:C8 | 1.388 |
| C8-Br9 | 1.886 |
| C8:C10 | 1.389 |
| C10:C11 | 1.389 |
| S2-C12 | 1.775 |
| C12:C13 | 1.379 |
| C13:N14 | 1.345 |
| N14:C15 | 1.299 |
| C15-F16 | 1.326 |
| C15:C17 | 1.410 |
| C17-C18 | 1.500 |
| C18-C19 | 1.521 |
| C19-O20 | 1.416 |
| C17:N21 | 1.324 |
| C11:C5 | 1.392 |
| N21:C12 | 1.338 |
| N4-H22 | 1.011 |
| C6-H23 | 1.083 |
| C7-H24 | 1.080 |
| C10-H25 | 1.080 |
| C11-H26 | 1.079 |
| C13-H27 | 1.079 |
| C18-H28 | 1.092 |
| C18-H29 | 1.093 |
| C19-H30 | 1.093 |
| C19-H31 | 1.087 |
| O20-H32 | 0.963 |

| angle | value (degrees) |
| --- | --- |
| O1-S2-O3 | 122.2 |
| O1-S2-N4 | 105.5 |
| O1-S2-C12 | 109.3 |
| O3-S2-N4 | 109.1 |
| O3-S2-C12 | 105.6 |
| N4-S2-C12 | 103.8 |
| S2-N4-C5 | 120.5 |
| N4-C5-C6 | 119.4 |
| N4-C5-C11 | 120.3 |
| C6-C5-C11 | 120.3 |
| C5-C6-C7 | 120.1 |
| C6-C7-C8 | 119.2 |
| C7-C8-Br9 | 119.5 |
| C7-C8-C10 | 121.1 |